## Conformers (computed, gas phase, atoms numbered as in the SMILES, hydrogens last, ±0.1 kcal/mol)

### CSc1cc(C(F)F)cnc1C(C)=O

{"conformer": "1", "shape": "C1-S2-C3-C4 2°; C4-C5-C6-F7 -146°; N10-C11-C12-C13 -2°", "delta_e_kcal_per_mol": 0.00}
{"conformer": "2", "shape": "C1-S2-C3-C4 98°; C4-C5-C6-F7 -156°; N10-C11-C12-C13 48°", "delta_e_kcal_per_mol": 3.54}

### CSc1cc(C(N)=O)c(SCN)cc1C

{"conformer": "1", "shape": "C1-S2-C3-C4 1°; C4-C5-C6-N7 153°; C5-C6-N7-H20 18°; C5-C9-S10-C11 -84°; C9-S10-C11-N12 60°", "delta_e_kcal_per_mol": 0.00}
{"conformer": "2", "shape": "C1-S2-C3-C4 1°; C4-C5-C6-N7 154°; C5-C6-N7-H20 179°; C5-C9-S10-C11 -69°; C9-S10-C11-N12 -176°", "delta_e_kcal_per_mol": 1.49}
{"conformer": "3", "shape": "C1-S2-C3-C4 -1°; C4-C5-C6-N7 -130°; C5-C6-N7-H20 -12°; C5-C9-S10-C11 -107°; C9-S10-C11-N12 59°; hydrogen bond N7-H···N12 2.08 Å", "delta_e_kcal_per_mol": 1.85}
{"conformer": "4", "shape": "C1-S2-C3-C4 -1°; C4-C5-C6-N7 176°; C5-C6-N7-H20 174°; C5-C9-S10-C11 -99°; C9-S10-C11-N12 73°", "delta_e_kcal_per_mol": 3.20}
{"conformer": "5", "shape": "C1-S2-C3-C4 -97°; C4-C5-C6-N7 -83°; C5-C6-N7-H20 -174°; C5-C9-S10-C11 96°; C9-S10-C11-N12 -81°; hydrogen bond N12-H···O8 2.24 Å", "delta_e_kcal_per_mol": 3.88}

### CSc1cc([C@@H](N)N[C@@H](CCN)N2CCCS2)ccc1Cl

{"conformer": "1", "shape": "C1-S2-C3-C4 111°; C4-C5-C6-N7 114°; C5-C6-N7-H27 -64°; C5-C6-N8-C9 171°; C6-N8-C9-C10 124°", "delta_e_kcal_per_mol": 0.00}
{"conformer": "2", "shape": "C1-S2-C3-C4 111°; C4-C5-C6-N7 108°; C5-C6-N7-H27 52°; C5-C6-N8-C9 174°; C6-N8-C9-C10 101°; hydrogen bond N8-H···N12 2.14 Å", "delta_e_kcal_per_mol": 2.77}
{"conformer": "3", "shape": "C1-S2-C3-C4 110°; C4-C5-C6-N7 113°; C5-C6-N7-H27 56°; C5-C6-N8-C9 164°; C6-N8-C9-C10 128°", "delta_e_kcal_per_mol": 3.06}
{"conformer": "4", "shape": "C1-S2-C3-C4 106°; C4-C5-C6-N7 177°; C5-C6-N7-H27 71°; C5-C6-N8-C9 -68°; C6-N8-C9-C10 107°", "delta_e_kcal_per_mol": 3.72}
{"conformer": "5", "shape": "C1-S2-C3-C4 112°; C4-C5-C6-N7 117°; C5-C6-N7-H27 -44°; C5-C6-N8-C9 77°; C6-N8-C9-C10 75°", "delta_e_kcal_per_mol": 4.31}